## Computed enthalpies of homolysis (gas phase, 298.15 K, some bonds left out, ±2 kJ/mol)

### CC(=O)OC(=O)CCF

bond,radicals formed,enthalpy of homolysis (kJ/mol)
C-C,methyl radical ([CH3]) + O=[C]OC(=O)CCF,382
C-O,acetyl radical (C[C]=O) + [O]C(=O)CCF,378
C-O,CC([O])=O + O=[C]CCF,376
C-C,CC(=O)O[C]=O + [CH2]CF,375
C-C,[CH2]C(=O)OC(C)=O + [CH2]F,363
C-F,[CH2]CC(=O)OC(C)=O + fluorine atom ([F]),469
C-H,[CH2]C(=O)OC(=O)CCF + hydrogen atom ([H]),408
C-H,CC(=O)OC(=O)[CH]CF + hydrogen atom ([H]),397
C-H,CC(=O)OC(=O)C[CH]F + hydrogen atom ([H]),421

### CC(=O)CC(O)CCN

bond,radicals formed,enthalpy of homolysis (kJ/mol)
C-C,methyl radical ([CH3]) + NCCC(O)C[C]=O,353
C-C,acetyl radical (C[C]=O) + [CH2]C(O)CCN,355
C-C,[CH2]C(C)=O + NCC[CH]O,334
C-O,CC(=O)C[CH]CCN + hydroxyl radical ([OH]),410
C-C,CC(=O)C[CH]O + [CH2]CN,367
C-C,[CH2]C(O)CC(C)=O + [CH2]N,353
C-N,[CH2]CC(O)CC(C)=O + amino radical ([NH2]),361
C-H,[CH2]C(=O)CC(O)CCN + hydrogen atom ([H]),410
C-H,CC(=O)[CH]C(O)CCN + hydrogen atom ([H]),388
C-H,CC(=O)C[C](O)CCN + hydrogen atom ([H]),381
O-H,CC(=O)CC([O])CCN + hydrogen atom ([H]),453
C-H,CC(=O)CC(O)[CH]CN + hydrogen atom ([H]),424
C-H,CC(=O)CC(O)C[CH]N + hydrogen atom ([H]),382
N-H,CC(=O)CC(O)CC[NH] + hydrogen atom ([H]),417

### CC(C)(C)C1CCN(F)C1

bond,radicals formed,enthalpy of homolysis (kJ/mol)
C-C,methyl radical ([CH3]) + C[C](C)C1CCN(F)C1,362
C-C,tert-butyl radical (C[C](C)C) + FN1C[CH]CC1,349
F-N,CC(C)(C)C1CC[N]C1 + fluorine atom ([F]),291
C-H,[CH2]C(C)(C)C1CCN(F)C1 + hydrogen atom ([H]),425
C-H,CC(C)(C)[C]1CCN(F)C1 + hydrogen atom ([H]),400
C-H,CC(C)(C)C1[CH]CN(F)C1 + hydrogen atom ([H]),409